Geometry and vibrations, calculated (isolated molecules, Å, at the energy minimum)

C[S@](=O)/C=C/C=C\S(C)(=O)=O, C6H10O3S2

Frequencies (harmonic, cm-1): 32, 34, 69, 99, 166, 177, 214, 227, 232, 270, 289, 317, 349, 370, 426, 480, 500, 538, 611, 688, 709, 738, 778, 820, 838, 952, 974, 977, 978, 981, 1018, 1083, 1129, 1176, 1187, 1252, 1311, 1330, 1354, 1376, 1394, 1453, 1458, 1462, 1472, 1608, 1670, 3044, 3058, 3150, 3152, 3162, 3163, 3167, 3175, 3184, 3207
Zero-point energy: 98.7 kcal/mol
Entropy at 298.15 K (vibrations below 60 cm^-1 counted as 60): 472.2 J/(mol K)
Rotational constants (GHz): 2.018, 0.359, 0.340

21
C[S@](=O)/C=C/C=C\S(C)(=O)=O C6H10O3S2
S 1.9893 1.8518 -1.2292
H -1.4209 -3.0178 0.3684
O -3.0871 -1.8657 2.0223
H 3.2381 1.4353 0.7473
H -3.6897 -0.7815 -0.4786
C 3.5040 1.7377 -0.2629
S -2.2027 -0.9679 1.3419
H 2.1343 -0.5729 -1.5976
H 0.5430 -2.2841 -0.8132
C -1.1269 -1.9779 0.3757
H -0.0953 0.6185 0.1579
C -3.1440 -0.0767 0.1420
H 3.9500 2.7289 -0.2646
O -1.4244 -0.0158 2.0765
C 0.4367 -0.1731 -0.3559
O 1.0306 2.6493 -0.4372
C 1.5326 0.1464 -1.0537
H -3.8324 0.5432 0.7127
H 4.1787 1.0209 -0.7280
H -2.4765 0.5445 -0.4494
C -0.0374 -1.5428 -0.2743

C[S@](=O)/C=C\C=C/S(C)(=O)=O, C6H10O3S2

Frequencies (harmonic, cm-1): 18, 36, 48, 125, 160, 193, 212, 222, 228, 262, 289, 327, 346, 372, 463, 474, 529, 568, 659, 683, 714, 725, 746, 790, 821, 954, 974, 978, 979, 1001, 1035, 1045, 1116, 1175, 1207, 1284, 1331, 1350, 1361, 1371, 1421, 1455, 1460, 1463, 1472, 1597, 1671, 3048, 3059, 3153, 3159, 3163, 3164, 3175, 3183, 3197, 3210
Zero-point energy: 99.0 kcal/mol
Entropy at 298.15 K (vibrations below 60 cm^-1 counted as 60): 470.6 J/(mol K)
Rotational constants (GHz): 2.369, 0.323, 0.314

21
C[S@](=O)/C=C\C=C/S(C)(=O)=O C6H10O3S2
H 1.7989 -0.9208 2.0412
C 0.4759 -0.1067 0.6224
C -2.1262 3.1448 -0.2194
H 0.8091 0.8924 0.8636
O -0.2589 -3.1435 0.0896
H -1.8644 0.5296 -1.8574
C -0.5530 -0.2416 -0.3982
C -1.1085 0.7496 -1.1148
S -0.7307 2.4638 -1.0620
H -1.9681 4.2213 -0.2076
H 2.4883 -2.8634 -0.3753
H -2.1600 2.7492 0.7916
S 0.6937 -2.8571 1.1859
O 0.4266 2.7025 -0.2477
H -0.8971 -1.2467 -0.6008
H 3.0796 -3.0336 1.3127
O -0.7635 2.9371 -2.4136
H 2.3090 -4.4182 0.4932
C 1.0544 -1.1252 1.2790
C 2.3240 -3.3356 0.5903
H -3.0291 2.9020 -0.7727

C[S@](=O)/C=C\C=C\S(C)(=O)=O, C6H10O3S2

Frequencies (harmonic, cm-1): 22, 34, 62, 86, 164, 170, 211, 222, 226, 264, 310, 316, 325, 351, 409, 465, 518, 537, 572, 688, 734, 771, 781, 821, 856, 954, 972, 975, 978, 984, 1020, 1077, 1122, 1173, 1194, 1252, 1314, 1331, 1354, 1375, 1381, 1452, 1461, 1462, 1471, 1612, 1679, 3042, 3060, 3152, 3154, 3156, 3165, 3172, 3178, 3179, 3190
Zero-point energy: 98.6 kcal/mol
Entropy at 298.15 K (vibrations below 60 cm^-1 counted as 60): 476.8 J/(mol K)
Rotational constants (GHz): 2.059, 0.312, 0.307

21
C[S@](=O)/C=C\C=C\S(C)(=O)=O C6H10O3S2
C -1.2117 0.3936 2.0126
H 0.3430 -2.4315 -0.4861
H -1.7400 0.2018 2.9400
H 1.1472 1.8941 2.5136
C -0.1035 -0.3826 -0.0559
H -0.9598 -1.6170 1.5111
H 0.0870 -2.7488 -3.3552
C 0.2566 2.4372 2.8248
H -0.0746 2.1242 3.8128
H -0.6786 -1.1314 -3.5273
C 0.3964 -1.3909 -0.7787
O -2.2855 2.7583 2.1946
H 0.7970 -1.5358 -4.4526
S 1.2978 -1.0580 -2.2471
C 0.2536 -1.6883 -3.5225
C -0.7922 -0.5907 1.2055
O 2.4826 -1.8626 -2.2115
H 0.0250 0.6278 -0.4261
H 0.4396 3.5090 2.8103
S -1.0651 2.1287 1.6452
O 1.3852 0.3630 -2.4074